**Geometry, computed (isolated molecules, Å, at the energy minimum)**

O=C(O)/C=C/NC[C@@H]1C[C@H](/C=N\O)CCN1C(=O)c1ccccn1, C16H20N4O4:

Rotational constants (GHz): 0.221, 0.144, 0.097

44
O=C(O)/C=C/NC[C@@H]1C[C@H](/C=N\O)CCN1C(=O)c1ccccn1
C 0.111 2.751 0.040
C -0.467 3.799 -0.675
H -0.010 -1.868 1.368
O -2.695 -4.015 4.869
H 0.837 -0.374 -2.870
C 0.736 -1.853 -1.350
C -2.219 -2.629 3.014
H 2.576 0.929 -1.986
O -3.943 -2.182 4.562
H -4.320 -2.571 5.359
C 2.363 -1.767 -3.249
O 0.556 -2.120 -4.472
H -3.361 -0.890 2.671
C 0.963 5.288 0.524
H 0.197 -2.606 -1.922
N -1.933 -1.067 1.209
C -0.278 -1.005 -0.583
C 1.461 4.182 1.200
H 2.037 -0.546 0.609
C -2.934 -3.027 4.208
O -1.672 1.300 -0.413
N 1.058 2.930 0.965
H 2.129 1.179 0.356
H -1.256 3.585 -1.380
C -0.810 -1.755 0.626
H -0.439 5.923 -0.981
C -2.544 -1.507 2.324
H 0.377 -2.577 -5.297
H 3.413 -0.449 -1.290
C -0.021 5.089 -0.437
H -1.110 -0.767 -1.247
H 1.404 -2.379 -0.663
C 1.786 0.255 -0.088
C 2.427 -0.009 -1.451
H -1.103 -2.764 0.315
H 1.333 6.276 0.753
C 1.552 -0.956 -2.286
C -0.459 1.376 -0.203
H 3.421 -1.923 -3.073
H -1.417 -3.286 2.716
H 2.217 4.299 1.965
H -2.227 -0.207 0.772
N 1.932 -2.344 -4.303
N 0.332 0.281 -0.205

O=C(O)/C=C\NC[C@@H]1C[C@@H](/C=N\O)CCN1C(=O)c1ccccn1, C16H20N4O4:

Rotational constants (GHz): 0.239, 0.194, 0.115

44
O=C(O)/C=C\NC[C@@H]1C[C@@H](/C=N\O)CCN1C(=O)c1ccccn1
C 1.668 -1.972 2.052
C 0.024 0.897 -4.637
O -2.824 4.981 -0.343
H -1.370 -0.395 1.775
H 2.105 -2.722 2.711
C 0.863 0.800 0.624
H -2.154 4.005 1.878
H 2.543 -2.866 0.287
C 0.303 -1.512 2.590
C 0.650 -1.296 -3.929
H 1.764 0.885 0.024
C -0.355 -2.575 3.416
O -1.359 3.585 -1.303
N 0.624 0.509 -2.347
H -0.155 2.198 -0.592
C -1.889 4.004 -0.279
C 1.303 -1.754 -1.595
H 0.443 -0.649 3.241
C 0.147 -0.515 0.253
C -0.624 -1.109 1.426
C 0.233 1.325 -3.332
H -2.244 -1.047 5.114
H 1.148 0.812 1.677
H 0.063 2.357 -3.054
C 0.822 -0.779 -2.646
C 1.571 -2.541 0.648
N -1.260 -2.398 4.298
C -1.625 3.553 1.057
H -1.169 -1.985 1.068
H -0.080 -3.615 3.280
O 1.907 -2.754 -1.967
H -2.908 5.196 -1.279
H 2.361 -1.130 2.036
N 0.024 1.942 0.371
H -0.301 1.601 -5.389
H 0.850 -2.341 -4.102
O -1.587 -1.035 4.416
C -0.714 2.564 1.296
H 0.087 -0.812 -5.943
N 1.068 -1.522 -0.275
C 0.237 -0.441 -4.939
H -0.545 2.238 2.316
H 0.918 -3.419 0.625
H -0.564 -0.270 -0.530